**Conformers (computed, gas phase, atoms numbered as in the SMILES, hydrogens last, machine-learned potential, ±0.1 kcal/mol)**

**C=CN(Nc1cncc(/C=C/COC)c1)C(C)(C)C**

| conformer | shape | ΔE (kcal/mol) |
| --- | --- | --- |
| 1 | C1-C2-N3-N4 -13°; C2-N3-N4-C5 88°; N3-N4-C5-C6 -162°; C8-C9-C10-C11 -177°; C10-C11-C12-O13 123° | 0.00 |
| 2 | C1-C2-N3-N4 -13°; C2-N3-N4-C5 88°; N3-N4-C5-C6 -162°; C8-C9-C10-C11 -180°; C10-C11-C12-O13 127° | 0.47 |
| 3 | C1-C2-N3-N4 13°; C2-N3-N4-C5 -89°; N3-N4-C5-C6 -20°; C8-C9-C10-C11 19°; C10-C11-C12-O13 -123° | 1.27 |
| 4 | C1-C2-N3-N4 -14°; C2-N3-N4-C5 90°; N3-N4-C5-C6 22°; C8-C9-C10-C11 13°; C10-C11-C12-O13 123° | 1.32 |
| 5 | C1-C2-N3-N4 -14°; C2-N3-N4-C5 89°; N3-N4-C5-C6 22°; C8-C9-C10-C11 -15°; C10-C11-C12-O13 -125° | 1.71 |

**C=CN(O)[C@@H]1[C@@H](SC)[C@@H]2CCCN[C@]21/N=C\[C@@]12CCNC[C@@H]1C2**

| conformer | shape | ΔE (kcal/mol) |
| --- | --- | --- |
| 1 | C1-C2-N3-O4 -10°; C2-N3-O4-H27 90°; C2-N3-C5-C6 13°; C5-C6-S7-C8 -68°; N13-C14-N15-C16 65°; hydrogen bond O4-H···N20 1.82 Å | 0.00 |
| 2 | C1-C2-N3-O4 -162°; C2-N3-O4-H27 99°; C2-N3-C5-C6 -10°; C5-C6-S7-C8 -167°; N13-C14-N15-C16 66°; hydrogen bond O4-H···N20 1.83 Å | 3.97 |

**C=CN(O)[C@@H]1[C@H](SC)[C@@H]2CCCN[C@@]21/N=C/[C@@]12CCNC[C@@H]1C2**

| conformer | shape | ΔE (kcal/mol) |
| --- | --- | --- |
| 1 | C1-C2-N3-O4 142°; C2-N3-O4-H27 147°; C2-N3-C5-C6 -174°; C5-C6-S7-C8 75°; N13-C14-N15-C16 -11°; hydrogen bond N13-H···O4 2.07 Å | 0.00 |
| 2 | C1-C2-N3-O4 19°; C2-N3-O4-H27 -157°; C2-N3-C5-C6 174°; C5-C6-S7-C8 -48°; N13-C14-N15-C16 115° | 0.06 |
| 3 | C1-C2-N3-O4 131°; C2-N3-O4-H27 160°; C2-N3-C5-C6 -85°; C5-C6-S7-C8 -176°; N13-C14-N15-C16 135°; hydrogen bond O4-H···N13 1.89 Å | 0.50 |
| 4 | C1-C2-N3-O4 15°; C2-N3-O4-H27 -143°; C2-N3-C5-C6 175°; C5-C6-S7-C8 144°; N13-C14-N15-C16 172° | 0.90 |
| 5 | C1-C2-N3-O4 12°; C2-N3-O4-H27 48°; C2-N3-C5-C6 163°; C5-C6-S7-C8 179°; N13-C14-N15-C16 -178° | 1.50 |

**C=CN(O)[C@@H]1[C@H](SC)[C@@H]2CCCN[C@@]21/N=C\[C@@]12CCNC[C@@H]1C2**

| conformer | shape | ΔE (kcal/mol) |
| --- | --- | --- |
| 1 | C1-C2-N3-O4 -14°; C2-N3-O4-H27 159°; C2-N3-C5-C6 -79°; C5-C6-S7-C8 178°; N13-C14-N15-C16 -145°; hydrogen bond O4-H···N13 2.02 Å | 0.00 |
| 2 | C1-C2-N3-O4 -154°; C2-N3-O4-H27 82°; C2-N3-C5-C6 -67°; C5-C6-S7-C8 109°; N13-C14-N15-C16 -57° | 1.72 |
| 3 | C1-C2-N3-O4 -155°; C2-N3-O4-H27 73°; C2-N3-C5-C6 -88°; C5-C6-S7-C8 87°; N13-C14-N15-C16 -43°; hydrogen bond N13-H···O4 2.11 Å | 5.46 |
| 4 | C1-C2-N3-O4 -148°; C2-N3-O4-H27 -145°; C2-N3-C5-C6 -72°; C5-C6-S7-C8 75°; N13-C14-N15-C16 -147° | 6.74 |
| 5 | C1-C2-N3-O4 -151°; C2-N3-O4-H27 -136°; C2-N3-C5-C6 168°; C5-C6-S7-C8 153°; N13-C14-N15-C16 -159° | 6.80 |